Conformers (calculated, gas phase, atoms numbered as in the SMILES, hydrogens last, ±0.004 eV)

**C[C@@H](c1ccccc1)[C@H]1CCCN1**

| conformer | shape | ΔE (eV) |
| --- | --- | --- |
| 1 | C1-C2-C3-C4 55°; C1-C2-C9-C10 61° | 0.000 |
| 2 | C1-C2-C3-C4 49°; C1-C2-C9-C10 -179° | 0.033 |
| 3 | C1-C2-C3-C4 42°; C1-C2-C9-C10 168° | 0.057 |
| 4 | C1-C2-C3-C4 60°; C1-C2-C9-C10 66° | 0.062 |

**CC(=O)N[C@@H]1CN[C@@H]2CNC[C@@]21NC[C@@H]1CCCN[C@@H]1[Si](C)(C)C**

| conformer | shape | ΔE (eV) |
| --- | --- | --- |
| 1 | C1-C2-N4-C5 171°; C2-N4-C5-C6 -156°; C11-C12-N13-C14 55°; C12-N13-C14-C15 170°; N13-C14-C15-C16 -57°; C14 on C15 axial; Si21 on C20 equatorial | 0.000 |
| 2 | C1-C2-N4-C5 179°; C2-N4-C5-C6 47°; C11-C12-N13-C14 171°; C12-N13-C14-C15 -80°; N13-C14-C15-C16 -39°; C14 on C15 axial; Si21 on C20 equatorial; hydrogen bond N7-H···O3 2.19 Å; hydrogen bond N10-H···O3 2.25 Å | 0.090 |
| 3 | C1-C2-N4-C5 -180°; C2-N4-C5-C6 -90°; C11-C12-N13-C14 52°; C12-N13-C14-C15 161°; N13-C14-C15-C16 -54°; hydrogen bond N4-H···N10 2.14 Å | 0.101 |
| 4 | C1-C2-N4-C5 -179°; C2-N4-C5-C6 39°; C11-C12-N13-C14 169°; C12-N13-C14-C15 178°; N13-C14-C15-C16 58°; C14 on C15 equatorial; Si21 on C20 axial; hydrogen bond N7-H···O3 2.18 Å | 0.116 |
| 5 | C1-C2-N4-C5 177°; C2-N4-C5-C6 -82°; C11-C12-N13-C14 176°; C12-N13-C14-C15 -176°; N13-C14-C15-C16 -57°; hydrogen bond N4-H···N10 2.16 Å | 0.129 |

**CC(=O)N[C@@H]1CN[C@@H]2CNC[C@@]21NC[C@H]1CCCN[C@H]1[Si](C)(C)C**

| conformer | shape | ΔE (eV) |
| --- | --- | --- |
| 1 | C1-C2-N4-C5 175°; C2-N4-C5-C6 -169°; C11-C12-N13-C14 49°; C12-N13-C14-C15 179°; N13-C14-C15-C16 166°; C14 on C15 axial; Si21 on C20 equatorial; hydrogen bond N13-H···O3 2.10 Å | 0.000 |
| 2 | C1-C2-N4-C5 179°; C2-N4-C5-C6 -88°; C11-C12-N13-C14 -175°; C12-N13-C14-C15 -179°; N13-C14-C15-C16 58°; C14 on C15 axial; Si21 on C20 equatorial; hydrogen bond N4-H···N10 2.19 Å | 0.023 |
| 3 | C1-C2-N4-C5 177°; C2-N4-C5-C6 -166°; C11-C12-N13-C14 -179°; C12-N13-C14-C15 -164°; N13-C14-C15-C16 65°; C14 on C15 axial; Si21 on C20 equatorial | 0.037 |
| 4 | C1-C2-N4-C5 179°; C2-N4-C5-C6 -92°; C11-C12-N13-C14 -63°; C12-N13-C14-C15 -110°; N13-C14-C15-C16 147°; C14 on C15 axial; Si21 on C20 equatorial; hydrogen bond N4-H···N10 2.14 Å | 0.064 |
| 5 | C1-C2-N4-C5 179°; C2-N4-C5-C6 -84°; C11-C12-N13-C14 70°; C12-N13-C14-C15 173°; N13-C14-C15-C16 56°; C14 on C15 axial; Si21 on C20 equatorial; hydrogen bond N4-H···N10 2.14 Å | 0.068 |

**CC(=O)N[C@@H]1CN[C@H]2CNC[C@@]21NC[C@H]1CCCN[C@@H]1[Si](C)(C)C**

| conformer | shape | ΔE (eV) |
| --- | --- | --- |
| 1 | C1-C2-N4-C5 178°; C2-N4-C5-C6 -166°; C11-C12-N13-C14 32°; C12-N13-C14-C15 -163°; N13-C14-C15-C16 70°; C14 on C15 equatorial; Si21 on C20 equatorial | 0.000 |
| 2 | C1-C2-N4-C5 -179°; C2-N4-C5-C6 -167°; C11-C12-N13-C14 -65°; C12-N13-C14-C15 -158°; N13-C14-C15-C16 80° | 0.038 |
| 3 | C1-C2-N4-C5 -180°; C2-N4-C5-C6 -166°; C11-C12-N13-C14 -54°; C12-N13-C14-C15 -158°; N13-C14-C15-C16 -179°; C14 on C15 axial; Si21 on C20 axial | 0.052 |
| 4 | C1-C2-N4-C5 175°; C2-N4-C5-C6 -167°; C11-C12-N13-C14 171°; C12-N13-C14-C15 148°; N13-C14-C15-C16 -71°; C14 on C15 equatorial; Si21 on C20 equatorial | 0.053 |
| 5 | C1-C2-N4-C5 178°; C2-N4-C5-C6 56°; C11-C12-N13-C14 -75°; C12-N13-C14-C15 180°; N13-C14-C15-C16 54°; C14 on C15 axial; Si21 on C20 axial | 0.177 |

**COC(=O)c1ccccc1C1CC1**

| conformer | shape | ΔE (eV) |
| --- | --- | --- |
| 1 | C1-O2-C3-O4 -1°; O2-C3-C5-C6 -25°; C9-C10-C11-C12 103° | 0.000 |
| 2 | C1-O2-C3-O4 -2°; O2-C3-C5-C6 145°; C9-C10-C11-C12 110° | 0.027 |
| 3 | C1-O2-C3-O4 0°; O2-C3-C5-C6 146°; C9-C10-C11-C12 27° | 0.057 |

**c1ccc2c(c1)N[C@@H]1NCC[C@@H]21**

| conformer | shape | ΔE (eV) |
| --- | --- | --- |
| 1 | differs in other angles | 0.000 |
| 2 | differs in other angles | 0.113 |